Reaction thermochemistry (calculated, gas phase, 298.15 K, from a machine-learned potential, ±0.7 kcal/mol):

reaction,type,reaction enthalpy (kcal/mol),Gibbs energy of reaction (kcal/mol)
N#CC1CCN(c2ccccc2)C1 + chlorine (ClCl) ⇌ N#CC1CN(c2ccccc2)CC1Cl + hydrogen chloride (Cl),chlorination of a saturated carbon,-28.3,-27.4
N#CC1CCN(c2ccccc2)C1 + chlorine (ClCl) ⇌ N#CC1(Cl)CCN(c2ccccc2)C1 + hydrogen chloride (Cl),chlorination of a saturated carbon,-25.8,-24.8
N#CC1CCN(c2ccccc2)C1 + methane (C) ⇌ hydrogen cyanide (C#N) + CC1CCN(c2ccccc2)C1,exchange of groups with methane,7.8,7.5
N#CC1CCN(c2ccccc2)C1 + chlorine (ClCl) ⇌ N#CC1CCN(c2cccc(Cl)c2)C1 + hydrogen chloride (Cl),chlorination of the aromatic ring,-29.9,-29.3
N#CC1CCN(c2ccccc2)C1 + nitric acid (O[N+](=O)[O-]) ⇌ N#CC1CCN(c2ccc([N+](=O)[O-])cc2)C1 + water (O),nitration of the aromatic ring with nitric acid,-32.5,-31.1
N#CC1CCN(c2ccccc2)C1 + water (O) ⇌ NC(=O)C1CCN(c2ccccc2)C1,addition of water to the C≡N bond,-19.0,-7.2
N#CC1CCN(c2ccccc2)C1 + nitric acid (O[N+](=O)[O-]) ⇌ N#CC1CCN(c2cccc([N+](=O)[O-])c2)C1 + water (O),nitration of the aromatic ring with nitric acid,-31.2,-29.9
N#CC1CCN(c2ccccc2)C1 + chlorine (ClCl) ⇌ N#CC1CCN(c2ccccc2Cl)C1 + hydrogen chloride (Cl),chlorination of the aromatic ring,-25.9,-25.0
N#CC1CCNC1 + water (O) ⇌ NC(=O)C1CCNC1,addition of water to the C≡N bond,-19.4,-7.6
N#CC1CCNC1 + methane (C) ⇌ hydrogen cyanide (C#N) + CC1CCNC1,exchange of groups with methane,9.9,9.4
N#CC1CCNC1 + chlorine (ClCl) ⇌ N#CC1CCNC1Cl + hydrogen chloride (Cl),chlorination of a saturated carbon,-34.7,-34.3
N#CC1CCNC1 + chlorine (ClCl) ⇌ N#CC1(Cl)CCNC1 + hydrogen chloride (Cl),chlorination of a saturated carbon,-27.1,-26.6
N#CN1CCC(C(F)(F)F)C1 + methane (C) ⇌ CC1CCN(C#N)C1 + fluoroform (FC(F)F),exchange of groups with methane,7.2,5.0
N#CN1CCC(C(F)(F)F)C1 + chlorine (ClCl) ⇌ N#CN1CCC(Cl)(C(F)(F)F)C1 + hydrogen chloride (Cl),chlorination of a saturated carbon,-26.0,-25.1
N#CN1CCC(C(F)(F)F)C1 + water (O) ⇌ NC(=O)N1CCC(C(F)(F)F)C1,addition of water to the C≡N bond,-32.0,-20.7
N#CN1CCC(C(F)(F)F)C1 + chlorine (ClCl) ⇌ N#CN1CC(C(F)(F)F)CC1Cl + hydrogen chloride (Cl),chlorination of a saturated carbon,-32.0,-31.6
N#CN1CCC(C(N)=O)C1 + chlorine (ClCl) ⇌ N#CN1CCC(C(N)=O)C1Cl + hydrogen chloride (Cl),chlorination of a saturated carbon,-31.9,-31.6
N#CN1CCC(C(N)=O)C1 + methane (C) ⇌ CC1CCN(C#N)C1 + formamide (NC=O),exchange of groups with methane,7.0,4.5
N#CN1CCC(C(N)=O)C1 + chlorine (ClCl) ⇌ N#CN1CC(Cl)C(C(N)=O)C1 + hydrogen chloride (Cl),chlorination of a saturated carbon,-28.8,-28.5
N#CN1CCC(C(N)=O)C1 + water (O) ⇌ NC(=O)C1CCN(C(N)=O)C1,addition of water to the C≡N bond,-33.4,-20.7
N#CN1CCC(C(N)=O)C1 + water (O) ⇌ ammonia (N) + N#CN1CCC(C(=O)O)C1,hydrolysis of the C(=O)-N bond,1.4,1.6